## Conformers, calculated (isolated molecules, atoms numbered as in the SMILES, hydrogens last, from a machine-learned potential, ±0.1 kcal/mol)

### C=Cc1cc(Sc2nnc([C@@](C)(O)SCSC)s2)cc(C(=O)O)c1

| conformer | shape | ΔE (kcal/mol) |
| --- | --- | --- |
| 1 | C1-C2-C3-C4 7°; C4-C5-S6-C7 108°; C5-S6-C7-N8 -51°; N9-C10-C11-C12 -132°; C10-C11-O13-H32 9°; hydrogen bond O13-H···N9 2.00 Å | 0.00 |
| 2 | C1-C2-C3-C4 167°; C4-C5-S6-C7 -52°; C5-S6-C7-N8 95°; N9-C10-C11-C12 57°; C10-C11-O13-H32 77° | 0.90 |
| 3 | C1-C2-C3-C4 12°; C4-C5-S6-C7 145°; C5-S6-C7-N8 117°; N9-C10-C11-C12 -128°; C10-C11-O13-H32 6°; hydrogen bond O13-H···N9 1.99 Å | 2.01 |
| 4 | C1-C2-C3-C4 14°; C4-C5-S6-C7 98°; C5-S6-C7-N8 178°; N9-C10-C11-C12 -117°; C10-C11-O13-H32 -3°; hydrogen bond O13-H···N9 2.01 Å | 2.59 |
| 5 | C1-C2-C3-C4 1°; C4-C5-S6-C7 108°; C5-S6-C7-N8 151°; N9-C10-C11-C12 26°; C10-C11-O13-H32 -179° | 3.24 |

### Cc1oncc1C[C@@H](N)[C@@H]1C[C@@H]2NCS[C@@H]2[C@H]1C(=O)O

| conformer | shape | ΔE (kcal/mol) |
| --- | --- | --- |
| 1 | C5-C6-C7-C8 73°; C6-C7-C8-N9 65°; C7-C8-N9-H28 -47°; C7-C8-C10-C11 -56°; C16-C17-C18-O19 34° | 0.00 |
| 2 | C5-C6-C7-C8 -89°; C6-C7-C8-N9 59°; C7-C8-N9-H28 -177°; C7-C8-C10-C11 -179°; C16-C17-C18-O19 63° | 1.26 |
| 3 | C5-C6-C7-C8 -44°; C6-C7-C8-N9 -180°; C7-C8-N9-H28 -72°; C7-C8-C10-C11 -69°; C16-C17-C18-O19 121° | 1.49 |
| 4 | C5-C6-C7-C8 101°; C6-C7-C8-N9 180°; C7-C8-N9-H28 -57°; C7-C8-C10-C11 -63°; C16-C17-C18-O19 24°; hydrogen bond N13-H···N9 2.09 Å | 1.50 |
| 5 | C5-C6-C7-C8 -94°; C6-C7-C8-N9 -57°; C7-C8-N9-H28 -59°; C7-C8-C10-C11 -178°; C16-C17-C18-O19 -135° | 3.37 |

### Cc1oncc1C[C@@H](N)[C@H]1C[C@@H]2NCS[C@@H]2[C@@H]1C(=O)O

| conformer | shape | ΔE (kcal/mol) |
| --- | --- | --- |
| 1 | C5-C6-C7-C8 80°; C6-C7-C8-N9 60°; C7-C8-N9-H28 -177°; C7-C8-C10-C11 59°; C16-C17-C18-O19 -77° | 0.00 |
| 2 | C5-C6-C7-C8 -96°; C6-C7-C8-N9 61°; C7-C8-N9-H28 -54°; C7-C8-C10-C11 176°; C16-C17-C18-O19 -84° | 0.09 |
| 3 | C5-C6-C7-C8 56°; C6-C7-C8-N9 -70°; C7-C8-N9-H28 -179°; C7-C8-C10-C11 57°; C16-C17-C18-O19 -76°; hydrogen bond N13-H···O19 2.29 Å | 0.69 |
| 4 | C5-C6-C7-C8 -95°; C6-C7-C8-N9 58°; C7-C8-N9-H28 47°; C7-C8-C10-C11 170°; C16-C17-C18-O19 -83° | 0.99 |
| 5 | C5-C6-C7-C8 117°; C6-C7-C8-N9 175°; C7-C8-N9-H28 61°; C7-C8-C10-C11 175°; C16-C17-C18-O19 111° | 3.02 |

### CC(=O)c1cccc(N(C)C)n1

| conformer | shape | ΔE (kcal/mol) |
| --- | --- | --- |
| 1 | C1-C2-C4-C5 178°; C7-C8-N9-C10 -16° | 0.00 |
| 2 | C1-C2-C4-C5 -1°; C7-C8-N9-C10 -15° | 4.42 |

### C[C@@H](O)[C@@H](O)C(C)(C)C

| conformer | shape | ΔE (kcal/mol) |
| --- | --- | --- |
| 1 | C1-C2-O3-H14 -46°; C1-C2-C4-O5 -62°; C2-C4-O5-H16 -49°; C2-C4-C6-C7 46°; hydrogen bond O5-H···O3 2.18 Å | 0.00 |
| 2 | C1-C2-O3-H14 76°; C1-C2-C4-O5 -64°; C2-C4-O5-H16 -154°; C2-C4-C6-C7 48°; hydrogen bond O3-H···O5 2.21 Å | 0.83 |
| 3 | C1-C2-O3-H14 -47°; C1-C2-C4-O5 62°; C2-C4-O5-H16 -173°; C2-C4-C6-C7 79° | 1.50 |
| 4 | C1-C2-O3-H14 -177°; C1-C2-C4-O5 36°; C2-C4-O5-H16 -65°; C2-C4-C6-C7 -70° | 1.98 |
| 5 | C1-C2-O3-H14 176°; C1-C2-C4-O5 -178°; C2-C4-O5-H16 -174°; C2-C4-C6-C7 -170°; hydrogen bond O3-H···O5 2.15 Å | 2.02 |

### O=C(OC#Cc1cccnn1)c1ncccc1F

| conformer | shape | ΔE (kcal/mol) |
| --- | --- | --- |
| 1 | O1-C2-O3-C4 1°; O1-C2-C12-N13 -159° | 0.00 |
| 2 | O1-C2-O3-C4 1°; O1-C2-C12-N13 29° | 0.81 |
| 3 | O1-C2-O3-C4 -1°; O1-C2-C12-N13 34° | 1.94 |
| 4 | O1-C2-O3-C4 -165°; O1-C2-C12-N13 -124° | 2.29 |